## Enthalpies of isomers (calculated, gas phase, 298.15 K, machine-learned potential, ±1.7 kJ/mol)

### C10H6ClF

isomer: ΔH relative to the lowest isomer listed (kJ/mol)
- Fc1ccc2cccc(Cl)c2c1: 0.0
- Fc1cccc2ccc(Cl)cc12: 1.0

### C17H24

- C[C@H](c1ccccc1)C1C[C@@H]2CCCC[C@H]2C1: 0.0
- C[C@H](c1ccccc1)C1C[C@H]2CCCC[C@@H]2C1: 0.5
- C[C@H](c1ccccc1)[C@H]1C[C@@H]2CCCC[C@@H]2C1: 2.8
- C[C@H](c1ccccc1)[C@@H]1C[C@@H]2CCCC[C@@H]2C1: 3.6